# Conformers, calculated (isolated molecules, atoms numbered as in the SMILES, hydrogens last, from a machine-learned potential, ±0.4 kJ/mol)

## COCC/C(=N\CC(C)C)OC

{"conformer": "1", "shape": "C1-O2-C3-C4 176°; O2-C3-C4-C5 -65°; C3-C4-C5-N6 106°; C5-N6-C7-C8 -177°; N6-C7-C8-C9 -62°", "energy_above_the_lowest_kj_per_mol": 0.00}
{"conformer": "2", "shape": "C1-O2-C3-C4 179°; O2-C3-C4-C5 178°; C3-C4-C5-N6 -96°; C5-N6-C7-C8 170°; N6-C7-C8-C9 174°", "energy_above_the_lowest_kj_per_mol": 1.97}
{"conformer": "3", "shape": "C1-O2-C3-C4 180°; O2-C3-C4-C5 -179°; C3-C4-C5-N6 92°; C5-N6-C7-C8 -162°; N6-C7-C8-C9 62°", "energy_above_the_lowest_kj_per_mol": 3.00}
{"conformer": "4", "shape": "C1-O2-C3-C4 179°; O2-C3-C4-C5 178°; C3-C4-C5-N6 -95°; C5-N6-C7-C8 171°; N6-C7-C8-C9 -62°", "energy_above_the_lowest_kj_per_mol": 3.12}
{"conformer": "5", "shape": "C1-O2-C3-C4 -180°; O2-C3-C4-C5 177°; C3-C4-C5-N6 -163°; C5-N6-C7-C8 -176°; N6-C7-C8-C9 -62°", "energy_above_the_lowest_kj_per_mol": 3.94}

## COCC/C(=N\CC(F)F)OC

{"conformer": "1", "shape": "C1-O2-C3-C4 -177°; O2-C3-C4-C5 64°; C3-C4-C5-N6 -100°; C5-N6-C7-C8 -178°; N6-C7-C8-F9 -173°", "energy_above_the_lowest_kj_per_mol": 0.00}
{"conformer": "2", "shape": "C1-O2-C3-C4 180°; O2-C3-C4-C5 179°; C3-C4-C5-N6 -115°; C5-N6-C7-C8 102°; N6-C7-C8-F9 174°", "energy_above_the_lowest_kj_per_mol": 2.98}
{"conformer": "3", "shape": "C1-O2-C3-C4 178°; O2-C3-C4-C5 -179°; C3-C4-C5-N6 -88°; C5-N6-C7-C8 -106°; N6-C7-C8-F9 -173°", "energy_above_the_lowest_kj_per_mol": 3.29}
{"conformer": "4", "shape": "C1-O2-C3-C4 179°; O2-C3-C4-C5 -178°; C3-C4-C5-N6 168°; C5-N6-C7-C8 -105°; N6-C7-C8-F9 70°", "energy_above_the_lowest_kj_per_mol": 5.43}
{"conformer": "5", "shape": "C1-O2-C3-C4 -180°; O2-C3-C4-C5 -178°; C3-C4-C5-N6 177°; C5-N6-C7-C8 174°; N6-C7-C8-F9 -69°", "energy_above_the_lowest_kj_per_mol": 5.99}

## COCC/C(=N/CC(N)=O)OC

{"conformer": "1", "shape": "C1-O2-C3-C4 -180°; O2-C3-C4-C5 180°; C3-C4-C5-N6 -1°; C5-N6-C7-C8 178°; N6-C7-C8-N9 1°", "energy_above_the_lowest_kj_per_mol": 0.00}
{"conformer": "2", "shape": "C1-O2-C3-C4 174°; O2-C3-C4-C5 -67°; C3-C4-C5-N6 -19°; C5-N6-C7-C8 -94°; N6-C7-C8-N9 -2°; hydrogen bond N9-H···O2 2.27 Å", "energy_above_the_lowest_kj_per_mol": 3.49}
{"conformer": "3", "shape": "C1-O2-C3-C4 174°; O2-C3-C4-C5 -75°; C3-C4-C5-N6 -12°; C5-N6-C7-C8 -176°; N6-C7-C8-N9 5°", "energy_above_the_lowest_kj_per_mol": 5.08}
{"conformer": "4", "shape": "C1-O2-C3-C4 -178°; O2-C3-C4-C5 -177°; C3-C4-C5-N6 -94°; C5-N6-C7-C8 179°; N6-C7-C8-N9 2°", "energy_above_the_lowest_kj_per_mol": 5.42}

## COCC/C(=N/CC1CCC1)OC

{"conformer": "1", "shape": "C1-O2-C3-C4 -179°; O2-C3-C4-C5 -179°; C3-C4-C5-N6 0°; C5-N6-C7-C8 -85°; N6-C7-C8-C9 -64°", "energy_above_the_lowest_kj_per_mol": 0.00}
{"conformer": "2", "shape": "C1-O2-C3-C4 174°; O2-C3-C4-C5 -66°; C3-C4-C5-N6 -78°; C5-N6-C7-C8 -174°; N6-C7-C8-C9 173°", "energy_above_the_lowest_kj_per_mol": 0.37}
{"conformer": "3", "shape": "C1-O2-C3-C4 -82°; O2-C3-C4-C5 -178°; C3-C4-C5-N6 -4°; C5-N6-C7-C8 175°; N6-C7-C8-C9 52°", "energy_above_the_lowest_kj_per_mol": 3.89}
{"conformer": "4", "shape": "C1-O2-C3-C4 -167°; O2-C3-C4-C5 75°; C3-C4-C5-N6 18°; C5-N6-C7-C8 -170°; N6-C7-C8-C9 70°", "energy_above_the_lowest_kj_per_mol": 4.41}
{"conformer": "5", "shape": "C1-O2-C3-C4 179°; O2-C3-C4-C5 176°; C3-C4-C5-N6 100°; C5-N6-C7-C8 -147°; N6-C7-C8-C9 175°", "energy_above_the_lowest_kj_per_mol": 5.88}